## Electron affinities of radicals (calculated, isolated molecules, 298.15 K, ±0.5 kcal/mol)

{"radical": "O=C[CH]C=O", "anion": "O=C[CH-]C=O", "electron_affinity_kcal_per_mol": 71.8}
{"radical": "CN(C)C([O])(O)CB(O)O", "anion": "CN(C)C([O-])(O)CB(O)O", "electron_affinity_kcal_per_mol": 74.3}
{"radical": "CN(C)C(O)(O)CB([O])O", "anion": "CN(C)C(O)(O)CB([O-])O", "electron_affinity_kcal_per_mol": 85.3}
{"radical": "C[Si](C)(C)CSCc1ccc([NH])cc1", "anion": "C[Si](C)(C)CSCc1ccc([NH-])cc1", "electron_affinity_kcal_per_mol": 42.8}
{"radical": "COCC=N[CH]C(=O)OC", "anion": "COCC=N[CH-]C(=O)OC", "electron_affinity_kcal_per_mol": 46.1}
{"radical": "CC#CC=CC(=O)[CH]c1ccc(C#N)cc1", "anion": "CC#CC=CC(=O)[CH-]c1ccc(C#N)cc1", "electron_affinity_kcal_per_mol": 68.5}
{"radical": "[CH2]C(=O)OC1CC(=O)N(C#N)C1", "anion": "[CH2-]C(=O)OC1CC(=O)N(C#N)C1", "electron_affinity_kcal_per_mol": 57.2}
{"radical": "CC(=O)OC1[CH]C(=O)N(C#N)C1", "anion": "CC(=O)OC1[CH-]C(=O)N(C#N)C1", "electron_affinity_kcal_per_mol": 68.1}
{"radical": "N#C[CH]Nc1cccc(C#N)c1", "anion": "N#C[CH-]Nc1cccc(C#N)c1", "electron_affinity_kcal_per_mol": 42.5}
{"radical": "N#CC[N]c1cccc(C#N)c1", "anion": "N#CC[N-]c1cccc(C#N)c1", "electron_affinity_kcal_per_mol": 65.6}